Bonds broken and formed, computed (gas phase, 298.15 K, bond dissociation enthalpies in kJ/mol, machine-learned potential, ±2 kJ/mol)

NC1CCC(C(F)(F)F)CC1 + N → NC1CCC(C(F)(F)F)C(N)C1 + [H][H]
Broken: C-H in NC1CCC(C(F)(F)F)CC1 418, N-H in N 449
Formed: C-N in NC1CCC(C(F)(F)F)C(N)C1 358, H-H in [H][H] 435
ΔH = 867 - 793 = 74 kJ/mol